**Conformers (computed, isolated molecules, atoms numbered as in the SMILES, hydrogens last, machine-learned potential, ±0.1 kcal/mol)**

CC(=O)O[C@H](Br)CCCO:

| conformer | shape | ΔE (kcal/mol) |
| --- | --- | --- |
| 1 | C1-C2-O4-C5 173°; C2-O4-C5-Br6 -129°; O4-C5-C7-C8 -66°; C5-C7-C8-C9 -79°; C7-C8-C9-O10 56°; hydrogen bond O10-H···O3 2.05 Å | 0.00 |
| 2 | C1-C2-O4-C5 178°; C2-O4-C5-Br6 -84°; O4-C5-C7-C8 -179°; C5-C7-C8-C9 52°; C7-C8-C9-O10 53° | 0.17 |
| 3 | C1-C2-O4-C5 -177°; C2-O4-C5-Br6 -88°; O4-C5-C7-C8 -58°; C5-C7-C8-C9 -60°; C7-C8-C9-O10 74° | 0.46 |
| 4 | C1-C2-O4-C5 176°; C2-O4-C5-Br6 -83°; O4-C5-C7-C8 -174°; C5-C7-C8-C9 178°; C7-C8-C9-O10 -177° | 1.36 |
| 5 | C1-C2-O4-C5 -175°; C2-O4-C5-Br6 -157°; O4-C5-C7-C8 63°; C5-C7-C8-C9 -59°; C7-C8-C9-O10 -50° | 1.67 |

CC(=O)O[C@H](Br)CS(C)(=O)=O:

| conformer | shape | ΔE (kcal/mol) |
| --- | --- | --- |
| 1 | C1-C2-O4-C5 -173°; C2-O4-C5-Br6 -129°; O4-C5-C7-S8 -65°; C5-C7-S8-C9 -61° | 0.00 |
| 2 | C1-C2-O4-C5 179°; C2-O4-C5-Br6 -83°; O4-C5-C7-S8 -65°; C5-C7-S8-C9 86° | 0.08 |
| 3 | C1-C2-O4-C5 -176°; C2-O4-C5-Br6 -87°; O4-C5-C7-S8 -64°; C5-C7-S8-C9 -159° | 1.18 |
| 4 | C1-C2-O4-C5 178°; C2-O4-C5-Br6 -81°; O4-C5-C7-S8 -160°; C5-C7-S8-C9 -82° | 1.31 |
| 5 | C1-C2-O4-C5 -173°; C2-O4-C5-Br6 67°; O4-C5-C7-S8 -64°; C5-C7-S8-C9 77° | 2.53 |

CC(=O)OC[C@H](Br)N(C)C:

| conformer | shape | ΔE (kcal/mol) |
| --- | --- | --- |
| 1 | C1-C2-O4-C5 175°; C2-O4-C5-C6 -102°; O4-C5-C6-Br7 -167°; C5-C6-N8-C9 60° | 0.00 |
| 2 | C1-C2-O4-C5 -178°; C2-O4-C5-C6 -176°; O4-C5-C6-Br7 -176°; C5-C6-N8-C9 51° | 1.49 |
| 3 | C1-C2-O4-C5 180°; C2-O4-C5-C6 -76°; O4-C5-C6-Br7 -62°; C5-C6-N8-C9 -171° | 1.78 |
| 4 | C1-C2-O4-C5 -178°; C2-O4-C5-C6 174°; O4-C5-C6-Br7 -70°; C5-C6-N8-C9 54° | 1.92 |
| 5 | C1-C2-O4-C5 172°; C2-O4-C5-C6 -116°; O4-C5-C6-Br7 53°; C5-C6-N8-C9 57° | 2.78 |

CC(=O)OC[C@H](Br)OC(C)=O:

| conformer | shape | ΔE (kcal/mol) |
| --- | --- | --- |
| 1 | C1-C2-O4-C5 -173°; C2-O4-C5-C6 78°; O4-C5-C6-Br7 180°; C5-C6-O8-C9 -102°; C6-O8-C9-C10 -178° | 0.00 |
| 2 | C1-C2-O4-C5 180°; C2-O4-C5-C6 -77°; O4-C5-C6-Br7 -59°; C5-C6-O8-C9 -157°; C6-O8-C9-C10 -177° | 0.72 |
| 3 | C1-C2-O4-C5 174°; C2-O4-C5-C6 -89°; O4-C5-C6-Br7 -162°; C5-C6-O8-C9 -97°; C6-O8-C9-C10 176° | 1.12 |
| 4 | C1-C2-O4-C5 -178°; C2-O4-C5-C6 93°; O4-C5-C6-Br7 60°; C5-C6-O8-C9 -83°; C6-O8-C9-C10 173° | 1.15 |
| 5 | C1-C2-O4-C5 178°; C2-O4-C5-C6 76°; O4-C5-C6-Br7 172°; C5-C6-O8-C9 55°; C6-O8-C9-C10 -179° | 2.34 |